Enthalpies of homolysis, computed (isolated molecules, 298.15 K, ±0.6 kcal/mol)

C#Cc1ccc2c(C(=O)O)c[nH]c2c1:

| bond | radicals formed | enthalpy of homolysis (kcal/mol) |
| --- | --- | --- |
| C-C | [C]#C + O=C(O)c1c[nH]c2c[c]ccc12 | 140.2 |
| C-H | [C]#Cc1ccc2c(C(=O)O)c[nH]c2c1 + hydrogen atom ([H]) | 129.1 |
| C-H | C#Cc1ccc2c(C(=O)O)[c][nH]c2c1 + hydrogen atom ([H]) | 120.5 |
| C-C | C#Cc1ccc2[c]c[nH]c2c1 + O=[C]O | 116.6 |
| C-H | C#Cc1[c]c2[nH]cc(C(=O)O)c2cc1 + hydrogen atom ([H]) | 115.0 |
| C-H | C#Cc1c[c]c2c(C(=O)O)c[nH]c2c1 + hydrogen atom ([H]) | 114.9 |
| C-H | C#Cc1[c]cc2c(C(=O)O)c[nH]c2c1 + hydrogen atom ([H]) | 114.3 |
| O-H | C#Cc1ccc2c(C([O])=O)c[nH]c2c1 + hydrogen atom ([H]) | 110.0 |
| C-O | C#Cc1ccc2c([C]=O)c[nH]c2c1 + hydroxyl radical ([OH]) | 109.0 |
| N-H | C#Cc1ccc2c(c1)[N]C=C2C(=O)O + hydrogen atom ([H]) | 94.4 |

C#Cc1ccc2c(C(C)(C)C)c[nH]c2c1:

| bond | radicals formed | enthalpy of homolysis (kcal/mol) |
| --- | --- | --- |
| C-C | [C]#C + CC(C)(C)c1c[nH]c2c[c]ccc12 | 140.5 |
| C-H | [C]#Cc1ccc2c(C(C)(C)C)c[nH]c2c1 + hydrogen atom ([H]) | 127.5 |
| C-H | C#Cc1ccc2c(C(C)(C)C)[c][nH]c2c1 + hydrogen atom ([H]) | 118.7 |
| C-H | C#Cc1[c]c2[nH]cc(C(C)(C)C)c2cc1 + hydrogen atom ([H]) | 114.6 |
| C-H | C#Cc1[c]cc2c(C(C)(C)C)c[nH]c2c1 + hydrogen atom ([H]) | 114.2 |
| C-H | C#Cc1c[c]c2c(C(C)(C)C)c[nH]c2c1 + hydrogen atom ([H]) | 112.0 |
| C-C | C#Cc1ccc2[c]c[nH]c2c1 + tert-butyl radical (C[C](C)C) | 106.8 |
| C-H | C#Cc1ccc2c(C([CH2])(C)C)c[nH]c2c1 + hydrogen atom ([H]) | 101.9 |
| N-H | C#Cc1ccc2c(c1)[N]C=C2C(C)(C)C + hydrogen atom ([H]) | 90.3 |
| C-C | C#Cc1ccc2c([C](C)C)c[nH]c2c1 + methyl radical ([CH3]) | 77.1 |

C#Cc1ccc2c(C(C)C)c[nH]c2c1:

| bond | radicals formed | enthalpy of homolysis (kcal/mol) |
| --- | --- | --- |
| C-C | [C]#C + CC(C)c1c[nH]c2c[c]ccc12 | 140.5 |
| C-H | [C]#Cc1ccc2c(C(C)C)c[nH]c2c1 + hydrogen atom ([H]) | 127.5 |
| C-H | C#Cc1ccc2c(C(C)C)[c][nH]c2c1 + hydrogen atom ([H]) | 118.9 |
| C-H | C#Cc1[c]c2[nH]cc(C(C)C)c2cc1 + hydrogen atom ([H]) | 114.6 |
| C-H | C#Cc1[c]cc2c(C(C)C)c[nH]c2c1 + hydrogen atom ([H]) | 114.2 |
| C-H | C#Cc1c[c]c2c(C(C)C)c[nH]c2c1 + hydrogen atom ([H]) | 112.8 |
| C-C | C#Cc1ccc2[c]c[nH]c2c1 + isopropyl radical (C[CH]C) | 108.5 |
| C-H | C#Cc1ccc2c(C([CH2])C)c[nH]c2c1 + hydrogen atom ([H]) | 101.9 |
| N-H | C#Cc1ccc2c(c1)[N]C=C2C(C)C + hydrogen atom ([H]) | 90.2 |
| C-H | C#Cc1ccc2c([C](C)C)c[nH]c2c1 + hydrogen atom ([H]) | 87.4 |
| C-C | C#Cc1ccc2c([CH]C)c[nH]c2c1 + methyl radical ([CH3]) | 76.5 |

C#Cc1ccc2c(C(F)(F)F)c[nH]c2c1:

| bond | radicals formed | enthalpy of homolysis (kcal/mol) |
| --- | --- | --- |
| C-C | [C]#C + FC(F)(F)c1c[nH]c2c[c]ccc12 | 140.2 |
| C-H | [C]#Cc1ccc2c(C(F)(F)F)c[nH]c2c1 + hydrogen atom ([H]) | 129.5 |
| C-F | C#Cc1ccc2c([C](F)F)c[nH]c2c1 + fluorine atom ([F]) | 121.0 |
| C-H | C#Cc1ccc2c(C(F)(F)F)[c][nH]c2c1 + hydrogen atom ([H]) | 120.8 |
| C-C | C#Cc1ccc2[c]c[nH]c2c1 + F[C](F)F | 118.8 |
| C-H | C#Cc1[c]c2[nH]cc(C(F)(F)F)c2cc1 + hydrogen atom ([H]) | 115.1 |
| C-H | C#Cc1[c]cc2c(C(F)(F)F)c[nH]c2c1 + hydrogen atom ([H]) | 114.5 |
| C-H | C#Cc1c[c]c2c(C(F)(F)F)c[nH]c2c1 + hydrogen atom ([H]) | 114.3 |
| N-H | C#Cc1ccc2c(c1)[N]C=C2C(F)(F)F + hydrogen atom ([H]) | 95.1 |

C#Cc1ccc2c(C)c[nH]c2c1:

| bond | radicals formed | enthalpy of homolysis (kcal/mol) |
| --- | --- | --- |
| C-C | [C]#C + Cc1c[nH]c2c[c]ccc12 | 140.5 |
| C-H | [C]#Cc1ccc2c(C)c[nH]c2c1 + hydrogen atom ([H]) | 127.6 |
| C-H | C#Cc1ccc2c(C)[c][nH]c2c1 + hydrogen atom ([H]) | 119.2 |
| C-H | C#Cc1[c]c2[nH]cc(C)c2cc1 + hydrogen atom ([H]) | 114.7 |
| C-H | C#Cc1[c]cc2c(C)c[nH]c2c1 + hydrogen atom ([H]) | 114.2 |
| C-H | C#Cc1c[c]c2c(C)c[nH]c2c1 + hydrogen atom ([H]) | 113.2 |
| C-C | C#Cc1ccc2[c]c[nH]c2c1 + methyl radical ([CH3]) | 110.8 |
| N-H | C#Cc1ccc2c(c1)[N]C=C2C + hydrogen atom ([H]) | 89.8 |
| C-H | C#Cc1ccc2c([CH2])c[nH]c2c1 + hydrogen atom ([H]) | 89.4 |

C#Cc1ccc2c(C=O)c[nH]c2c1:

| bond | radicals formed | enthalpy of homolysis (kcal/mol) |
| --- | --- | --- |
| C-C | [C]#C + O=Cc1c[nH]c2c[c]ccc12 | 140.1 |
| C-H | [C]#Cc1ccc2c(C=O)c[nH]c2c1 + hydrogen atom ([H]) | 129.4 |
| C-H | C#Cc1ccc2c(C=O)[c][nH]c2c1 + hydrogen atom ([H]) | 119.6 |
| C-H | C#Cc1[c]c2[nH]cc(C=O)c2cc1 + hydrogen atom ([H]) | 115.0 |
| C-H | C#Cc1c[c]c2c(C=O)c[nH]c2c1 + hydrogen atom ([H]) | 114.6 |
| C-H | C#Cc1[c]cc2c(C=O)c[nH]c2c1 + hydrogen atom ([H]) | 114.3 |
| C-C | C#Cc1ccc2[c]c[nH]c2c1 + formyl radical ([CH]=O) | 108.5 |
| N-H | C#Cc1ccc2c(c1)[N]C=C2C=O + hydrogen atom ([H]) | 94.2 |
| C-H | C#Cc1ccc2c([C]=O)c[nH]c2c1 + hydrogen atom ([H]) | 90.1 |

C#Cc1ccc2c(CO)c[nH]c2c1:

| bond | radicals formed | enthalpy of homolysis (kcal/mol) |
| --- | --- | --- |
| C-C | [C]#C + OCc1c[nH]c2c[c]ccc12 | 140.3 |
| C-H | [C]#Cc1ccc2c(CO)c[nH]c2c1 + hydrogen atom ([H]) | 128.3 |
| C-H | C#Cc1ccc2c(CO)[c][nH]c2c1 + hydrogen atom ([H]) | 119.3 |
| C-H | C#Cc1[c]c2[nH]cc(CO)c2cc1 + hydrogen atom ([H]) | 114.7 |
| C-H | C#Cc1[c]cc2c(CO)c[nH]c2c1 + hydrogen atom ([H]) | 114.3 |
| C-H | C#Cc1c[c]c2c(CO)c[nH]c2c1 + hydrogen atom ([H]) | 113.8 |
| C-C | C#Cc1ccc2[c]c[nH]c2c1 + [CH2]O | 107.1 |
| O-H | C#Cc1ccc2c(C[O])c[nH]c2c1 + hydrogen atom ([H]) | 105.7 |
| N-H | C#Cc1ccc2c(c1)[N]C=C2CO + hydrogen atom ([H]) | 91.6 |
| C-H | C#Cc1ccc2c([CH]O)c[nH]c2c1 + hydrogen atom ([H]) | 85.1 |
| C-O | C#Cc1ccc2c([CH2])c[nH]c2c1 + hydroxyl radical ([OH]) | 81.6 |

C#Cc1ccc2c(N)c[nH]c2c1:

| bond | radicals formed | enthalpy of homolysis (kcal/mol) |
| --- | --- | --- |
| C-C | [C]#C + Nc1c[nH]c2c[c]ccc12 | 140.5 |
| C-H | [C]#Cc1ccc2c(N)c[nH]c2c1 + hydrogen atom ([H]) | 127.1 |
| C-H | C#Cc1[c]c2[nH]cc(N)c2cc1 + hydrogen atom ([H]) | 114.7 |
| C-H | C#Cc1[c]cc2c(N)c[nH]c2c1 + hydrogen atom ([H]) | 114.4 |
| C-H | C#Cc1c[c]c2c(N)c[nH]c2c1 + hydrogen atom ([H]) | 113.1 |
| C-H | C#Cc1ccc2c(N)[c][nH]c2c1 + hydrogen atom ([H]) | 110.6 |
| C-N | C#Cc1ccc2[c]c[nH]c2c1 + amino radical ([NH2]) | 106.7 |
| N-H | C#Cc1ccc2c([NH])c[nH]c2c1 + hydrogen atom ([H]) | 83.5 |
| N-H | C#Cc1ccc2c(c1)[N]C=C2N + hydrogen atom ([H]) | 80.2 |